Reaction enthalpies from bond strengths (computed, isolated molecules, 298.15 K, bond dissociation enthalpies in kJ/mol, from a machine-learned potential, ±1.9 kJ/mol)

CC#CC=CC(F)(F)F + methane (C) → CC#CC(C)=CC(F)(F)F + hydrogen ([H][H]): ΔH 45.8 kJ/mol
  broken: C-H in CC#CC=CC(F)(F)F 425.6, C-H in methane (C) 438.0
  formed: C-C in CC#CC(C)=CC(F)(F)F 382.4, H-H in hydrogen ([H][H]) 435.4

CC#CC=CCO + hydrogen sulfide (S) → CC#CC=CS + methanol (CO): ΔH 14.8 kJ/mol
  broken: C-C in CC#CC=CCO 417.5, S-H in hydrogen sulfide (S) 380.5
  formed: C-S in CC#CC=CS 381.6, C-H in methanol (CO) 401.6

CC#CC=CN + hydrogen chloride (Cl) → NC=CCl + propyne (C#CC): ΔH 57.4 kJ/mol
  broken: C-C in CC#CC=CN 595.6, Cl-H in hydrogen chloride (Cl) 431.1
  formed: C-Cl in NC=CCl 411.2, C-H in propyne (C#CC) 558.1